Computed bonds broken and formed (gas phase, 298.15 K, bond dissociation enthalpies in kcal/mol, from a machine-learned potential, ±0.5 kcal/mol)

CC(=O)OCCCF + hydrogen bromide, Br → CC(=O)OCBr + CCF; broken C-C in CC(=O)OCCCF 90.6, Br-H in hydrogen bromide, Br 87.2; formed C-Br in CC(=O)OCBr 66.2, C-H in CCF 102.9; ΔH 177.8 - 169.1 = 8.7 kcal/mol